Bonds broken and formed, computed (gas phase, 298.15 K, bond dissociation enthalpies in kcal/mol, ±0.5 kcal/mol)

N#CCC1CCCC1 (cyanomethylcyclopentane) + Br (hydrogen bromide) -> N#CCC1CCC(Br)C1 + [H][H] (hydrogen)
Broken: C-H in N#CCC1CCCC1 (cyanomethylcyclopentane) 96.3, Br-H in Br (hydrogen bromide) 87.2
Formed: C-Br in N#CCC1CCC(Br)C1 69.5, H-H in [H][H] (hydrogen) 104.1
ΔH = 183.5 - 173.6 = 9.9 kcal/mol